Calculated positions (nm), displacements from the relaxed shape (nm), forces (kJ/mol/nm, ±9) and work on the way back, half of force times distance (kJ/mol), distorted molecules. Atoms in the order of the SMILES, hydrogens last

COC(=O)[C@@H]1CC[C@H](C(C)C)C1=O:

atom x y z dx dy dz Fx Fy Fz work
C1 0.1533 -0.1164 0.3712 0.0032 0.0034 -0.0011 -2223 -834 427 5.2
O2 0.1889 -0.0323 0.2599 0.0063 -0.0023 -0.0056 -1630 71 418 6.4
C3 0.0813 0.0269 0.2030 0.0045 0.0022 -0.0020 -4049 -743 1310 11.2
O4 -0.0422 0.0148 0.2367 -0.0048 0.0087 -0.0023 4621 -140 -452 11.2
C5 0.1177 0.1082 0.0865 -0.0010 -0.0006 -0.0003 -1212 -572 -428 -0.8
C6 0.0158 0.2111 0.0512 0.0022 -0.0021 0.0018 -1815 -197 721 1.1
C7 -0.0809 0.1404 -0.0472 0.0005 -0.0003 -0.0004 -1776 574 -70 0.5
C8 0.0045 0.0493 -0.1341 -0.0060 -0.0029 -0.0030 2137 1501 1539 10.9
C9 -0.0401 -0.0734 -0.1977 0.0101 -0.0036 0.0026 -7337 1610 852 38.8
C10 -0.1149 -0.1685 -0.0974 -0.0032 0.0000 0.0041 2201 -1334 -1328 6.2
C11 -0.1508 -0.0235 -0.3043 0.0019 0.0033 0.0003 -1015 -2562 1686 4.9
C12 0.1154 0.0150 -0.0364 -0.0086 -0.0008 -0.0001 537 1173 477 2.8
O13 0.2003 -0.0664 -0.0498 -0.0050 0.0049 0.0035 972 -1613 -616 7.5
H14 0.0914 -0.0630 0.4500 -0.0019 0.0050 0.0008 848 -304 -1099 2.0
H15 0.2433 -0.1535 0.4144 -0.0019 0.0007 0.0033 652 -53 99 0.5
H16 0.0882 -0.2059 0.3392 -0.0032 -0.0028 0.0047 1009 1377 157 3.2
H17 0.2149 0.1399 0.1030 -0.0035 -0.0080 -0.0027 1812 792 -66 6.2
H18 0.0611 0.2894 -0.0013 -0.0016 -0.0066 0.0006 801 1303 -627 5.1
H19 -0.0394 0.2527 0.1394 -0.0013 0.0001 0.0029 504 -390 -795 1.5
H20 -0.1408 0.2159 -0.1062 -0.0013 0.0058 0.0010 627 -820 567 2.5
H21 -0.1523 0.0812 0.0130 -0.0018 0.0017 0.0020 278 235 -342 0.4
H22 0.0549 0.1116 -0.2094 -0.0029 -0.0034 -0.0015 5 38 49 0.1
H23 0.0308 -0.1171 -0.2512 -0.0015 0.0033 -0.0001 3140 -2010 -1828 5.6
H24 -0.2010 -0.1226 -0.0539 -0.0037 0.0026 -0.0041 -181 379 562 0.3
H25 -0.0371 -0.2086 -0.0252 0.0022 -0.0081 0.0014 -1271 479 -400 3.6
H26 -0.1524 -0.2559 -0.1562 -0.0060 0.0013 -0.0019 312 531 480 1.0
H27 -0.1085 0.0445 -0.3718 0.0007 0.0024 0.0052 495 714 -1181 2.0
H28 -0.2422 0.0228 -0.2588 -0.0046 -0.0001 -0.0016 1002 -162 63 2.3
H29 -0.1929 -0.1167 -0.3510 -0.0018 -0.0035 0.0078 558 956 -175 2.9

Sum of the work: 145.4 kJ/mol. Energy above the relaxed shape: 146.0 kJ/mol

COc1ccc([C@@H]2C=C(CF)C2)cc1:

atom x y z dx dy dz Fx Fy Fz work
C1 -0.1298 -0.4642 0.1147 -0.0007 -0.0011 -0.0023 441 959 1710 2.6
O2 -0.1880 -0.3337 0.0971 0.0014 0.0030 -0.0010 -35 -1187 99 1.9
C3 -0.1044 -0.2302 0.0699 0.0019 0.0024 -0.0004 334 -1234 -17 1.2
C4 0.0346 -0.2413 0.0608 0.0026 0.0014 0.0009 -464 -519 217 0.9
C5 0.1087 -0.1292 0.0326 0.0018 -0.0009 0.0014 -624 1279 -550 1.5
C6 0.0465 -0.0040 0.0097 -0.0006 0.0004 -0.0031 485 -559 665 1.3
C7 0.1291 0.1176 -0.0205 0.0002 0.0008 0.0002 264 -152 -610 0.1
C8 0.0885 0.2482 0.0430 0.0003 -0.0014 0.0023 -244 1746 -1821 3.4
C9 0.0679 0.3122 -0.0805 0.0020 0.0032 -0.0033 249 -2173 3057 8.3
C10 0.0253 0.4449 -0.1189 0.0003 -0.0001 -0.0003 259 731 -872 -0.1
F11 0.0087 0.5245 -0.0097 0.0015 -0.0013 -0.0021 -152 460 723 1.2
C12 0.0981 0.1892 -0.1609 -0.0017 0.0030 -0.0020 1107 -165 1092 2.3
C13 -0.0916 0.0034 0.0252 0.0006 0.0000 0.0011 64 -1020 -343 0.2
C14 -0.1674 -0.1114 0.0487 0.0008 -0.0027 -0.0035 -1030 1628 308 3.1
H15 -0.0606 -0.4609 0.2060 -0.0010 0.0007 0.0049 -699 -187 -1302 2.9
H16 -0.0778 -0.4961 0.0261 -0.0015 -0.0007 -0.0009 318 -91 -290 0.1
H17 -0.2101 -0.5338 0.1376 0.0000 -0.0018 -0.0006 -107 224 -113 0.2
H18 0.0821 -0.3370 0.0767 -0.0004 -0.0001 0.0029 76 68 -9 0.0
H19 0.2145 -0.1354 0.0219 0.0000 0.0016 -0.0017 620 -100 34 0.1
H20 0.2371 0.0932 -0.0092 0.0022 -0.0008 -0.0009 -620 167 -86 0.7
H21 0.0843 0.2819 0.1480 0.0030 -0.0014 0.0048 -36 -222 -744 1.7
H22 -0.0683 0.4438 -0.1741 0.0008 0.0011 -0.0003 -154 -88 -121 0.1
H23 0.1013 0.4923 -0.1824 0.0003 0.0013 -0.0004 -108 -58 -46 0.0
H24 0.1840 0.1940 -0.2261 -0.0019 -0.0008 -0.0008 345 136 -243 0.3
H25 0.0188 0.1437 -0.2137 0.0024 0.0022 -0.0006 -995 -387 -461 1.5
H26 -0.1430 0.0949 0.0123 -0.0016 -0.0042 0.0010 -297 869 -85 1.6
H27 -0.2779 -0.1050 0.0609 -0.0022 -0.0021 -0.0004 1003 -127 -191 0.9

Sum of the work: 37.8 kJ/mol. Energy above the relaxed shape: 38.6 kJ/mol

C=C/C=C(/B(O)O)C(=O)c1ccncc1:

atom x y z dx dy dz Fx Fy Fz work
C1 -0.1700 0.2947 -0.0237 0.0014 0.0050 -0.0029 528 -1357 172 3.3
C2 -0.0933 0.1855 -0.0442 0.0035 0.0057 -0.0054 -1101 -1368 -147 5.4
C3 0.0444 0.1735 -0.0012 0.0024 -0.0014 -0.0047 -2301 4457 1089 8.4
C4 0.1318 0.0812 -0.0158 0.0021 0.0088 -0.0082 1450 -3678 -315 13.4
B5 0.2778 0.1022 0.0215 -0.0040 0.0036 -0.0024 2144 704 931 4.1
O6 0.3772 0.0225 -0.0266 -0.0032 0.0009 0.0015 353 1305 1119 -0.9
O7 0.3123 0.2042 0.1082 -0.0004 0.0007 0.0030 1761 68 -194 0.6
C8 0.1008 -0.0538 -0.0671 0.0065 0.0064 -0.0034 -2385 -1078 262 11.6
O9 0.1706 -0.1101 -0.1474 0.0002 0.0063 -0.0059 776 -397 -561 -0.5
C10 -0.0283 -0.1354 -0.0170 0.0010 -0.0033 0.0027 2151 2491 -918 4.3
C11 -0.0886 -0.1067 0.1015 0.0020 0.0006 -0.0011 -922 -508 1719 2.0
C12 -0.2015 -0.1890 0.1365 0.0000 -0.0056 -0.0014 1576 3915 2401 12.6
N13 -0.2552 -0.2761 0.0597 -0.0010 0.0021 -0.0004 -2154 -1319 1889 0.7
C14 -0.1952 -0.2988 -0.0493 -0.0008 0.0020 0.0080 1361 -1149 -5290 22.9
C15 -0.0860 -0.2272 -0.0995 -0.0040 0.0049 0.0015 507 -1728 -674 5.8
H16 -0.2731 0.2925 -0.0499 0.0013 -0.0012 0.0030 -532 86 -276 0.8
H17 -0.1358 0.3756 0.0356 -0.0058 -0.0021 0.0089 435 790 116 1.6
H18 -0.1406 0.0919 -0.0848 -0.0004 -0.0015 0.0024 454 1201 27 1.0
H19 0.0813 0.2642 0.0501 0.0004 -0.0036 0.0060 -159 -220 -410 0.9
H20 0.3408 -0.0392 -0.0862 -0.0021 0.0050 0.0020 -498 -1280 -1250 3.9
H21 0.4127 0.2170 0.1175 0.0051 0.0038 0.0026 -2353 -527 -313 7.4
H22 -0.0472 -0.0280 0.1684 0.0058 0.0035 -0.0012 -574 -803 -411 2.8
H23 -0.2495 -0.1648 0.2321 0.0012 0.0024 -0.0008 54 -345 -325 0.3
H24 -0.2343 -0.3747 -0.1200 0.0042 0.0034 -0.0012 -50 334 741 0.0
H25 -0.0362 -0.2590 -0.1932 -0.0006 -0.0041 0.0026 -521 408 618 -0.1

Sum of the work: 112.3 kJ/mol. Energy above the relaxed shape: 111.9 kJ/mol

N#Cc1ccc(-c2ccon2)cc1:

atom x y z dx dy dz Fx Fy Fz work
N1 -0.1522 0.4947 -0.0133 0.0000 0.0000 0.0000 -33 145 14 0.0
C2 -0.1167 0.3847 -0.0071 0.0000 0.0000 0.0000 -44 -94 -156 0.0
C3 -0.0730 0.2483 0.0003 0.0000 0.0000 0.0000 572 293 1469 0.0
C4 -0.0963 0.1621 -0.1068 0.0000 0.0000 0.0000 123 -55 257 0.0
C5 -0.0542 0.0301 -0.0990 0.0000 0.0000 0.0000 0 15 -13 0.0
C6 0.0112 -0.0169 0.0147 0.0000 0.0000 0.0000 -58 282 59 0.0
C7 0.0561 -0.1565 0.0220 0.0000 0.0000 0.0000 23 11 45 0.0
C8 0.0419 -0.2599 -0.0751 0.0000 0.0000 0.0000 -1 -1 17 0.0
C9 0.1013 -0.3662 -0.0166 0.0000 0.0000 0.0000 -2 -13 -20 0.0
O10 0.1482 -0.3333 0.1046 0.0000 0.0000 0.0000 -8 0 4 0.0
N11 0.1192 -0.2001 0.1287 0.0000 0.0000 0.0000 4 11 2 0.0
C12 0.0340 0.0701 0.1218 0.0000 0.0000 0.0000 -146 1570 684 0.0
C13 -0.0063 0.2073 0.1214 0.0014 0.0054 0.0065 -1058 -4332 -5151 29.2
H14 -0.1469 0.1985 -0.1949 0.0000 0.0000 0.0000 9 33 37 0.0
H15 -0.0724 -0.0361 -0.1824 0.0000 0.0000 0.0000 -4 -7 -14 0.0
H16 -0.0047 -0.2559 -0.1717 0.0000 0.0000 0.0000 -1 -2 -12 0.0
H17 0.1177 -0.4680 -0.0472 0.0000 0.0000 0.0000 -1 6 0 0.0
H18 0.0846 0.0334 0.2098 0.0000 0.0000 0.0000 37 -149 -16 0.0
H19 0.0097 0.2694 0.1974 0.0000 0.0000 0.0000 591 2290 2797 0.0

Sum of the work: 29.2 kJ/mol. Energy above the relaxed shape: 28.2 kJ/mol